Enthalpies of isomers of C7H10F2O3 (calculated, gas phase, 298.15 K, from a machine-learned potential, ±0.01 eV)

| isomer | ΔH relative to the lowest isomer listed (eV) |
| --- | --- |
| CC(=O)O[C@@H](C[C@@H]1CO1)C(F)F | 0.000 |
| CC(=O)O[C@@H](C[C@H]1CO1)C(F)F | 0.005 |